**Computed effects of one substituent (isolated molecules, 298.15 K, ±0.6 kcal/mol)**

Bond dissociation enthalpy:

| substituent | molecule | product | bond dissociation enthalpy (kcal/mol) |
| --- | --- | --- | --- |
| cyano | N#Cc1cccc(NCC(N)=O)c1 | N#Cc1cccc([NH])c1 + [CH2]C(N)=O | 73.0 |
| nitro | NC(=O)CNc1cccc([N+](=O)[O-])c1 | [CH2]C(N)=O + [NH]c1cccc([N+](=O)[O-])c1 | 73.2 |
| hydroxymethyl | NC(=O)CNc1cccc(CO)c1 | [CH2]C(N)=O + [NH]c1cccc(CO)c1 | 71.6 |
| H | NC(=O)CNc1ccccc1 | [CH2]C(N)=O + [NH]c1ccccc1 | 71.5 |
| amino | NC(=O)CNc1cccc(N)c1 | [CH2]C(N)=O + [NH]c1cccc(N)c1 | 71.9 |
| acetamido | CC(=O)Nc1cccc(NCC(N)=O)c1 | CC(=O)Nc1cccc([NH])c1 + [CH2]C(N)=O | 72.5 |
| dimethylamino | CN(C)c1cccc(NCC(N)=O)c1 | CN(C)c1cccc([NH])c1 + [CH2]C(N)=O | 72.2 |
| phenyl | NC(=O)CNc1cccc(-c2ccccc2)c1 | [CH2]C(N)=O + [NH]c1cccc(-c2ccccc2)c1 | 72.0 |

Hydrogenation of the C#C bond to C=C with [H][H]:

| substituent | molecule | product | reaction enthalpy (kcal/mol) |
| --- | --- | --- | --- |
| methoxy | COCC#CCNC(C)=O | COCC=CCNC(C)=O | -42.2 |
| bromo | CC(=O)NCC#CCBr | CC(=O)NCC=CCBr | -43.7 |
| aminomethyl | CC(=O)NCC#CCCN | CC(=O)NCC=CCCN | -41.8 |
| methoxycarbonyl | COC(=O)CC#CCNC(C)=O | COC(=O)CC=CCNC(C)=O | -42.6 |
| formyl | CC(=O)NCC#CCC=O | CC(=O)NCC=CCC=O | -41.9 |
| isopropyl | CC(=O)NCC#CCC(C)C | CC(=O)NCC=CCC(C)C | -40.0 |
| benzyl | CC(=O)NCC#CCCc1ccccc1 | CC(=O)NCC=CCCc1ccccc1 | -41.3 |
| tert-butyl | CC(=O)NCC#CCC(C)(C)C | CC(=O)NCC=CCC(C)(C)C | -39.5 |

Hydrolysis of the C(=O)-O bond with O:

| substituent | molecule | product | reaction enthalpy (kcal/mol) |
| --- | --- | --- | --- |
| cyano | CCOC(=O)c1cccc(C#N)c1 | CCO + N#Cc1cccc(C(=O)O)c1 | 5.4 |
| isopropyl | CCOC(=O)c1cccc(C(C)C)c1 | CC(C)c1cccc(C(=O)O)c1 + CCO | 4.8 |
| H | CCOC(=O)c1ccccc1 | CCO + O=C(O)c1ccccc1 | 4.9 |
| amino | CCOC(=O)c1cccc(N)c1 | CCO + Nc1cccc(C(=O)O)c1 | 4.8 |
| hydroxymethyl | CCOC(=O)c1cccc(CO)c1 | CCO + O=C(O)c1cccc(CO)c1 | 4.9 |
| nitro | CCOC(=O)c1cccc([N+](=O)[O-])c1 | CCO + O=C(O)c1cccc([N+](=O)[O-])c1 | 5.5 |
| phenyl | CCOC(=O)c1cccc(-c2ccccc2)c1 | CCO + O=C(O)c1cccc(-c2ccccc2)c1 | 4.9 |
| carboxy | CCOC(=O)c1cccc(C(=O)O)c1 | CCO + O=C(O)c1cccc(C(=O)O)c1 | 5.1 |